Conformers (computed, gas phase, atoms numbered as in the SMILES, hydrogens last, ±0.004 eV):

**N[C@]12CS[C@@H]1CCC[C@]2(B(O)O)C(F)F**

{"conformer": "1", "shape": "H16-N1-C2-C3 54°; C8-C9-B10-O11 -163°; C9-B10-O11-H27 0°; C9-B10-O12-H28 -178°; C8-C9-C13-F14 -48°; N1 on C2 axial; C3 on C2 equatorial; S4 on C5 equatorial; B10 on C9 axial; C13 on C9 equatorial", "energy_above_the_lowest_ev": 0.000}
{"conformer": "2", "shape": "H16-N1-C2-C3 -177°; C8-C9-B10-O11 -175°; C9-B10-O11-H27 176°; C9-B10-O12-H28 -178°; C8-C9-C13-F14 70°; N1 on C2 axial; C3 on C2 equatorial; S4 on C5 equatorial; B10 on C9 axial; C13 on C9 equatorial", "energy_above_the_lowest_ev": 0.206}
{"conformer": "3", "shape": "H16-N1-C2-C3 -179°; C8-C9-B10-O11 -10°; C9-B10-O11-H27 4°; C9-B10-O12-H28 177°; C8-C9-C13-F14 -43°; N1 on C2 axial; C3 on C2 equatorial; S4 on C5 equatorial; B10 on C9 axial; C13 on C9 equatorial", "energy_above_the_lowest_ev": 0.211}
{"conformer": "4", "shape": "H16-N1-C2-C3 45°; C8-C9-B10-O11 53°; C9-B10-O11-H27 180°; C9-B10-O12-H28 180°; C8-C9-C13-F14 -165°", "energy_above_the_lowest_ev": 0.274}
{"conformer": "5", "shape": "H16-N1-C2-C3 175°; C8-C9-B10-O11 85°; C9-B10-O11-H27 7°; C9-B10-O12-H28 176°; C8-C9-C13-F14 -173°", "energy_above_the_lowest_ev": 0.283}

**N[C@]12CS[C@@H]1CCC[C@@]2(B(O)O)C(F)F**

{"conformer": "1", "shape": "H16-N1-C2-C3 165°; C8-C9-B10-O11 175°; C9-B10-O11-H27 178°; C9-B10-O12-H28 -178°; C8-C9-C13-F14 52°; N1 on C2 axial; C3 on C2 equatorial; S4 on C5 equatorial; B10 on C9 equatorial; C13 on C9 axial", "energy_above_the_lowest_ev": 0.000}
{"conformer": "2", "shape": "H16-N1-C2-C3 46°; C8-C9-B10-O11 -15°; C9-B10-O11-H27 -179°; C9-B10-O12-H28 10°; C8-C9-C13-F14 -60°", "energy_above_the_lowest_ev": 0.075}
{"conformer": "3", "shape": "H16-N1-C2-C3 56°; C8-C9-B10-O11 -145°; C9-B10-O11-H27 -178°; C9-B10-O12-H28 179°; C8-C9-C13-F14 -55°; N1 on C2 axial; C3 on C2 equatorial; S4 on C5 equatorial; B10 on C9 equatorial; C13 on C9 axial", "energy_above_the_lowest_ev": 0.104}
{"conformer": "4", "shape": "H16-N1-C2-C3 59°; C8-C9-B10-O11 179°; C9-B10-O11-H27 -177°; C9-B10-O12-H28 -179°; C8-C9-C13-F14 -62°", "energy_above_the_lowest_ev": 0.121}

**C=C[C@H](N)O**

{"conformer": "1", "shape": "C1-C2-C3-N4 136°; C2-C3-N4-H10 -57°; C2-C3-O5-H12 56°", "energy_above_the_lowest_ev": 0.000}
{"conformer": "2", "shape": "C1-C2-C3-N4 -10°; C2-C3-N4-H10 -59°; C2-C3-O5-H12 52°", "energy_above_the_lowest_ev": 0.007}
{"conformer": "3", "shape": "C1-C2-C3-N4 -127°; C2-C3-N4-H10 -179°; C2-C3-O5-H12 -53°", "energy_above_the_lowest_ev": 0.025}
{"conformer": "4", "shape": "C1-C2-C3-N4 6°; C2-C3-N4-H10 177°; C2-C3-O5-H12 65°", "energy_above_the_lowest_ev": 0.053}
{"conformer": "5", "shape": "C1-C2-C3-N4 -126°; C2-C3-N4-H10 62°; C2-C3-O5-H12 -64°", "energy_above_the_lowest_ev": 0.130}

**Fc1noc(/C=N\OC(F)(F)F)c1OC(F)(F)F**

{"conformer": "1", "shape": "O4-C5-C6-N7 -159°; C6-N7-O8-C9 -179°; N7-O8-C9-F10 61°; C5-C13-O14-C15 85°; C13-O14-C15-F16 -60°", "energy_above_the_lowest_ev": 0.000}
{"conformer": "2", "shape": "O4-C5-C6-N7 -3°; C6-N7-O8-C9 -180°; N7-O8-C9-F10 -62°; C5-C13-O14-C15 -96°; C13-O14-C15-F16 -176°", "energy_above_the_lowest_ev": 0.024}

**O=C(O)COc1nnsc1Cl**

{"conformer": "1", "shape": "O1-C2-O3-H12 1°; O1-C2-C4-O5 -3°; C2-C4-O5-C6 -70°; C4-O5-C6-N7 -8°", "energy_above_the_lowest_ev": 0.000}
{"conformer": "2", "shape": "O1-C2-O3-H12 2°; O1-C2-C4-O5 -171°; C2-C4-O5-C6 70°; C4-O5-C6-N7 1°", "energy_above_the_lowest_ev": 0.039}
{"conformer": "3", "shape": "O1-C2-O3-H12 0°; O1-C2-C4-O5 0°; C2-C4-O5-C6 -180°; C4-O5-C6-N7 -2°", "energy_above_the_lowest_ev": 0.084}
{"conformer": "4", "shape": "O1-C2-O3-H12 0°; O1-C2-C4-O5 170°; C2-C4-O5-C6 176°; C4-O5-C6-N7 1°", "energy_above_the_lowest_ev": 0.109}
{"conformer": "5", "shape": "O1-C2-O3-H12 -180°; O1-C2-C4-O5 180°; C2-C4-O5-C6 180°; C4-O5-C6-N7 1°", "energy_above_the_lowest_ev": 0.114}

**O=C(Nc1cnsn1)c1nc(OC(F)(F)F)cs1**

{"conformer": "1", "shape": "O1-C2-N3-C4 0°; C2-N3-C4-C5 1°; O1-C2-C9-N10 180°; N10-C11-O12-C13 180°; C11-O12-C13-F14 180°", "energy_above_the_lowest_ev": 0.000}
{"conformer": "2", "shape": "O1-C2-N3-C4 0°; C2-N3-C4-C5 -1°; O1-C2-C9-N10 180°; N10-C11-O12-C13 2°; C11-O12-C13-F14 -62°", "energy_above_the_lowest_ev": 0.009}
{"conformer": "3", "shape": "O1-C2-N3-C4 0°; C2-N3-C4-C5 -179°; O1-C2-C9-N10 180°; N10-C11-O12-C13 0°; C11-O12-C13-F14 61°", "energy_above_the_lowest_ev": 0.248}